Conformers (calculated, isolated molecules, atoms numbered as in the SMILES, hydrogens last, from a machine-learned potential, ±0.1 kcal/mol):

CO[C@H]1[C@H]([C@H](C)[C@@H]2CCSC2)CO[C@H]1[C@@H](O)C(C)=O:

conformer	shape	relative energy (kcal/mol)
1	C1-O2-C3-C4 74°; C3-C4-C5-C6 -59°; C4-C5-C7-C8 -56°; O13-C14-C15-O16 49°; C14-C15-O16-H40 48°; hydrogen bond O16-H···O2 1.97 Å	0.00
2	C1-O2-C3-C4 137°; C3-C4-C5-C6 -60°; C4-C5-C7-C8 -54°; O13-C14-C15-O16 52°; C14-C15-O16-H40 -52°	0.50
3	C1-O2-C3-C4 69°; C3-C4-C5-C6 -75°; C4-C5-C7-C8 50°; O13-C14-C15-O16 61°; C14-C15-O16-H40 132°; hydrogen bond O16-H···O19 1.96 Å	0.96
4	C1-O2-C3-C4 73°; C3-C4-C5-C6 -66°; C4-C5-C7-C8 -61°; O13-C14-C15-O16 -163°; C14-C15-O16-H40 -64°; hydrogen bond O16-H···O2 2.03 Å	1.85
5	C1-O2-C3-C4 142°; C3-C4-C5-C6 91°; C4-C5-C7-C8 -62°; O13-C14-C15-O16 53°; C14-C15-O16-H40 -55°	2.51

CO[C@H]1[C@H]([C@@H](C)[C@@H]2CCSC2)CO[C@H]1[C@H](O)C(C)=O:

conformer	shape	relative energy (kcal/mol)
1	C1-O2-C3-C4 143°; C3-C4-C5-C6 62°; C4-C5-C7-C8 -68°; O13-C14-C15-O16 -163°; C14-C15-O16-H40 -140°; hydrogen bond O16-H···O19 1.95 Å	0.00
2	C1-O2-C3-C4 93°; C3-C4-C5-C6 33°; C4-C5-C7-C8 178°; O13-C14-C15-O16 -171°; C14-C15-O16-H40 -134°; hydrogen bond O16-H···O19 1.94 Å	1.87
3	C1-O2-C3-C4 142°; C3-C4-C5-C6 156°; C4-C5-C7-C8 178°; O13-C14-C15-O16 -164°; C14-C15-O16-H40 -139°; hydrogen bond O16-H···O19 1.95 Å	2.06
4	C1-O2-C3-C4 87°; C3-C4-C5-C6 41°; C4-C5-C7-C8 174°; O13-C14-C15-O16 -173°; C14-C15-O16-H40 -133°; hydrogen bond O16-H···O19 1.93 Å	2.89
5	C1-O2-C3-C4 91°; C3-C4-C5-C6 32°; C4-C5-C7-C8 51°; O13-C14-C15-O16 -51°; C14-C15-O16-H40 47°; hydrogen bond O16-H···O13 2.18 Å	3.48

CSc1c[nH]c(-c2ccccc2)n1:

conformer	shape	relative energy (kcal/mol)
1	C1-S2-C3-C4 131°; N5-C6-C7-C8 166°	0.00
2	C1-S2-C3-C4 1°; N5-C6-C7-C8 0°	0.90